**Computed conformers (gas phase, atoms numbered as in the SMILES, hydrogens last, ±0.1 kcal/mol)**

C#C[C@@H]1C[C@@H]1O

conformer: shape, ΔE (kcal/mol)
1: C4-C5-O6-H12 -79°, 0.00
2: C4-C5-O6-H12 70°, 1.94

Oc1cc(Cc2ccccc2)on1

1: H14-O1-C2-C3 179°; C3-C4-C5-C6 -102°; C4-C5-C6-C7 85°, 0.00
2: H14-O1-C2-C3 0°; C3-C4-C5-C6 1°; C4-C5-C6-C7 89°, 2.71
3: H14-O1-C2-C3 0°; C3-C4-C5-C6 0°; C4-C5-C6-C7 80°, 2.75
4: H14-O1-C2-C3 -2°; C3-C4-C5-C6 95°; C4-C5-C6-C7 65°, 3.60

C1N[C@@H]2C[C@@H]3CC[C@@H]3C[C@@H]2S1

1: differs in other angles, 0.00
2: differs in other angles, 1.27
3: differs in other angles, 1.84
4: differs in other angles, 2.63
5: differs in other angles, 3.39

C1N[C@@H]2C[C@@H]3CC[C@H]3C[C@@H]2S1

1: N2 on C3 equatorial; C6 on C5 equatorial; C7 on C8 equatorial; S11 on C10 axial, 0.00
2: N2 on C3 equatorial; C6 on C5 equatorial; C7 on C8 equatorial; S11 on C10 axial, 2.88
3: differs in other angles, 5.07

C1N[C@@H]2C[C@@H]3CC[C@H]3C[C@H]2S1

1: N2 on C3 equatorial; C6 on C5 equatorial; C7 on C8 equatorial; S11 on C10 equatorial, 0.00
2: N2 on C3 equatorial; C6 on C5 equatorial; C7 on C8 equatorial; S11 on C10 equatorial, 2.88

FC(F)(F)O[C@@]1(C(F)(F)F)C[C@@H]2CCCCS[C@@H]2S1

1: F1-C2-O5-C6 -176°; C2-O5-C6-C7 -168°; O5-C6-C7-F8 61°, 0.00
2: F1-C2-O5-C6 -42°; C2-O5-C6-C7 -55°; O5-C6-C7-F8 -54°, 2.02
3: F1-C2-O5-C6 37°; C2-O5-C6-C7 59°; O5-C6-C7-F8 169°, 3.06
4: F1-C2-O5-C6 -44°; C2-O5-C6-C7 -55°; O5-C6-C7-F8 68°, 4.89